Computed effects of one substituent (isolated molecules, 298.15 K, machine-learned potential, ±0.5 kcal/mol)

**Bond dissociation enthalpy**

substituent	molecule	product	bond dissociation enthalpy (kcal/mol)
amino	CC(=O)Oc1cccc(C(=O)OCN)c1	CC(=O)Oc1cc[c]c(C(=O)OCN)c1 + [H]	114.4
methyl	CCOC(=O)c1cccc(OC(C)=O)c1	CCOC(=O)c1[c]ccc(OC(C)=O)c1 + [H]	114.4
bromo	CC(=O)Oc1cccc(C(=O)OCBr)c1	CC(=O)Oc1cc[c]c(C(=O)OCBr)c1 + [H]	114.5
acetoxy	CC(=O)OCOC(=O)c1cccc(OC(C)=O)c1	CC(=O)OCOC(=O)c1[c]ccc(OC(C)=O)c1 + [H]	114.5
hydroxy	CC(=O)Oc1cccc(C(=O)OCO)c1	CC(=O)Oc1cc[c]c(C(=O)OCO)c1 + [H]	114.6
methoxycarbonyl	COC(=O)COC(=O)c1cccc(OC(C)=O)c1	COC(=O)COC(=O)c1[c]ccc(OC(C)=O)c1 + [H]	114.5
tert-butyl	CC(=O)Oc1cccc(C(=O)OCC(C)(C)C)c1	CC(=O)Oc1cc[c]c(C(=O)OCC(C)(C)C)c1 + [H]	114.3
nitro	CC(=O)Oc1cccc(C(=O)OC[N+](=O)[O-])c1	CC(=O)Oc1cc[c]c(C(=O)OC[N+](=O)[O-])c1 + [H]	114.7
cyano	CC(=O)Oc1cccc(C(=O)OCC#N)c1	CC(=O)Oc1cc[c]c(C(=O)OCC#N)c1 + [H]	114.7
acetamido	CC(=O)NCOC(=O)c1cccc(OC(C)=O)c1	CC(=O)NCOC(=O)c1[c]ccc(OC(C)=O)c1 + [H]	114.7
chloro	CC(=O)Oc1cccc(C(=O)OCCl)c1	CC(=O)Oc1cc[c]c(C(=O)OCCl)c1 + [H]	114.5
ethyl	CCCOC(=O)c1cccc(OC(C)=O)c1	CCCOC(=O)c1[c]ccc(OC(C)=O)c1 + [H]	114.3

substituent	molecule	product	bond dissociation enthalpy (kcal/mol)
acetoxy	CC(=O)OC(CO)C[Si](C)(C)C	[CH2]C(C[Si](C)(C)C)OC(C)=O + [OH]	95.8
carboxymethyl	C[Si](C)(C)CC(CO)CC(=O)O	[CH2]C(CC(=O)O)C[Si](C)(C)C + [OH]	95.5
H	C[Si](C)(C)CCCO	[CH2]CC[Si](C)(C)C + [OH]	94.5
dimethylphosphino	CP(C)C(CO)C[Si](C)(C)C	[CH2]C(C[Si](C)(C)C)P(C)C + [OH]	92.5
dihydroxyboryl	C[Si](C)(C)CC(CO)B(O)O	[CH2]C(C[Si](C)(C)C)B(O)O + [OH]	96.0
isopropenyl	C=C(C)C(CO)C[Si](C)(C)C	[CH2]C(C[Si](C)(C)C)C(=C)C + [OH]	96.1
methoxymethyl	COCC(CO)C[Si](C)(C)C	[CH2]C(COC)C[Si](C)(C)C + [OH]	95.0

**Deprotonation enthalpy**

substituent	molecule	product	deprotonation enthalpy (kcal/mol)
ethynyl	C#CCC(N)CC(=O)OC	C#CCC(N)[CH-]C(=O)OC	365.6
H	COC(=O)CC(C)N	COC(=O)[CH-]C(C)N	368.1
aminomethyl	COC(=O)CC(N)CCN	COC(=O)[CH-]C(N)CCN	367.0
formyl	COC(=O)CC(N)CC=O	COC(=O)[CH-]C(N)CC=O	360.6
methylsulfonyl	COC(=O)CC(N)CS(C)(=O)=O	COC(=O)[CH-]C(N)CS(C)(=O)=O	356.5
bromo	COC(=O)CC(N)CBr	COC(=O)[CH-]C(N)CBr	358.9
vinyl	C=CCC(N)CC(=O)OC	C=CCC(N)[CH-]C(=O)OC	366.5
methyl	CCC(N)CC(=O)OC	CCC(N)[CH-]C(=O)OC	369.0
phenyl	COC(=O)CC(N)Cc1ccccc1	COC(=O)[CH-]C(N)Cc1ccccc1	366.7
tert-butyl	COC(=O)CC(N)CC(C)(C)C	COC(=O)[CH-]C(N)CC(C)(C)C	367.3
fluoro	COC(=O)CC(N)CF	COC(=O)[CH-]C(N)CF	362.4
trifluoromethyl	COC(=O)CC(N)CC(F)(F)F	COC(=O)[CH-]C(N)CC(F)(F)F	361.1